## Heats of reaction, calculated (gas phase, 298.15 K, ±0.8 kcal/mol)

reaction	type	reaction enthalpy (kcal/mol)	ΔG (kcal/mol)
CC(=O)Nc1cc(OC(C)=O)no1 + O (water) ⇌ CC(=O)O (acetic acid) + CC(=O)Oc1cc(N)on1	hydrolysis of the C(=O)-N bond	-0.1	-1.5
CC(=O)Nc1cc(OC(C)=O)no1 + O (water) ⇌ CC(=O)Nc1cc(O)no1 + CC(=O)O (acetic acid)	hydrolysis of the C(=O)-O bond	-6.2	-7.4
CC(=O)Nc1cc(OC(C)=O)no1 + ClCl (chlorine) ⇌ CC(=O)Oc1cc(NC(=O)CCl)on1 + Cl (hydrogen chloride)	chlorination of a saturated carbon	-26.3	-25.1
CC(=O)Nc1cc(OC(C)=O)no1 + ClCl (chlorine) ⇌ CC(=O)Nc1cc(OC(=O)CCl)no1 + Cl (hydrogen chloride)	chlorination of a saturated carbon	-22.1	-21.2
CC(=O)Nc1cc(S(C)(=O)=O)no1 + ClCl (chlorine) ⇌ CS(=O)(=O)c1cc(NC(=O)CCl)on1 + Cl (hydrogen chloride)	chlorination of a saturated carbon	-25.7	-24.4
CC(=O)Nc1cc(S(C)(=O)=O)no1 + ClCl (chlorine) ⇌ CC(=O)Nc1cc(S(=O)(=O)CCl)no1 + Cl (hydrogen chloride)	chlorination of a saturated carbon	-21.9	-21.2
CC(=O)Nc1cc(S(C)(=O)=O)no1 + O[N+](=O)[O-] (nitric acid) ⇌ CC(=O)Nc1onc(S(C)(=O)=O)c1[N+](=O)[O-] + O (water)	nitration of the aromatic ring with nitric acid	-20.6	-18.5
CC(=O)Nc1cc(S(C)(=O)=O)no1 + C (methane) ⇌ CC (ethane) + CS(=O)(=O)c1cc(NC=O)on1	exchange of groups with methane	9.8	9.7
CC(=O)Nc1cc(S)on1 + ClCl (chlorine) ⇌ CC(=O)Nc1noc(S)c1Cl + Cl (hydrogen chloride)	chlorination of the aromatic ring	-22.9	-21.2
CC(=O)Nc1cc(S)on1 + O (water) ⇌ CC(=O)O (acetic acid) + Nc1cc(S)on1	hydrolysis of the C(=O)-N bond	1.6	0.4
CC(=O)Nc1cc(S)on1 + ClCl (chlorine) ⇌ O=C(CCl)Nc1cc(S)on1 + Cl (hydrogen chloride)	chlorination of a saturated carbon	-26.0	-24.8
CC(=O)Nc1cc(S)on1 + C (methane) ⇌ CC (ethane) + O=CNc1cc(S)on1	exchange of groups with methane	9.2	9.1